**Conformers, computed (gas phase, atoms numbered as in the SMILES, hydrogens last, ±0.4 kJ/mol)**

**O=C(Cc1cccc(Br)c1)[C@H]1CCC[C@@H]2CCCC[C@H]2C1**

{"conformer": "1", "shape": "O1-C2-C3-C4 -105°; C2-C3-C4-C5 59°; O1-C2-C11-C12 -85°; C14 on C15 equatorial; C21 on C20 equatorial", "relative_energy_kj_per_mol": 0.0}
{"conformer": "2", "shape": "O1-C2-C3-C4 -81°; C2-C3-C4-C5 56°; O1-C2-C11-C12 -7°; C14 on C15 equatorial; C21 on C20 equatorial", "relative_energy_kj_per_mol": 0.3}
{"conformer": "3", "shape": "O1-C2-C3-C4 -110°; C2-C3-C4-C5 -122°; O1-C2-C11-C12 -85°; C14 on C15 equatorial; C21 on C20 equatorial", "relative_energy_kj_per_mol": 0.8}
{"conformer": "4", "shape": "O1-C2-C3-C4 100°; C2-C3-C4-C5 -63°; O1-C2-C11-C12 -30°; C14 on C15 equatorial; C21 on C20 equatorial", "relative_energy_kj_per_mol": 1.3}
{"conformer": "5", "shape": "O1-C2-C3-C4 -80°; C2-C3-C4-C5 -128°; O1-C2-C11-C12 -6°; C14 on C15 equatorial; C21 on C20 equatorial", "relative_energy_kj_per_mol": 1.6}

**O=C(Cc1cccc(Br)c1)[C@H]1CCC[C@@H]2CCCC[C@@H]2C1**

{"conformer": "1", "shape": "O1-C2-C3-C4 -115°; C2-C3-C4-C5 -106°; O1-C2-C11-C12 -41°; C14 on C15 equatorial; C21 on C20 axial", "relative_energy_kj_per_mol": 0.0}
{"conformer": "2", "shape": "O1-C2-C3-C4 100°; C2-C3-C4-C5 -67°; O1-C2-C11-C12 -31°; C14 on C15 axial; C21 on C20 equatorial", "relative_energy_kj_per_mol": 1.0}
{"conformer": "3", "shape": "O1-C2-C3-C4 -104°; C2-C3-C4-C5 63°; O1-C2-C11-C12 -89°; C14 on C15 axial; C21 on C20 equatorial", "relative_energy_kj_per_mol": 1.1}
{"conformer": "4", "shape": "O1-C2-C3-C4 -109°; C2-C3-C4-C5 -117°; O1-C2-C11-C12 -82°; C14 on C15 axial; C21 on C20 equatorial", "relative_energy_kj_per_mol": 2.1}
{"conformer": "5", "shape": "O1-C2-C3-C4 -105°; C2-C3-C4-C5 -114°; O1-C2-C11-C12 -121°; C14 on C15 equatorial; C21 on C20 axial", "relative_energy_kj_per_mol": 2.4}

**C=Cc1cccc(C(F)(F)F)n1**

{"conformer": "1", "shape": "C1-C2-C3-C4 179°; C6-C7-C8-F9 -119°", "relative_energy_kj_per_mol": 0.0}
{"conformer": "2", "shape": "C1-C2-C3-C4 11°; C6-C7-C8-F9 -122°", "relative_energy_kj_per_mol": 3.1}

**CC(C)CC(=O)CCl**

{"conformer": "1", "shape": "C1-C2-C4-C5 68°; C2-C4-C5-O6 13°; C4-C5-C7-Cl8 -33°", "relative_energy_kj_per_mol": 0.0}
{"conformer": "2", "shape": "C1-C2-C4-C5 -178°; C2-C4-C5-O6 -118°; C4-C5-C7-Cl8 41°", "relative_energy_kj_per_mol": 0.7}
{"conformer": "3", "shape": "C1-C2-C4-C5 169°; C2-C4-C5-O6 -22°; C4-C5-C7-Cl8 -71°", "relative_energy_kj_per_mol": 1.0}
{"conformer": "4", "shape": "C1-C2-C4-C5 68°; C2-C4-C5-O6 18°; C4-C5-C7-Cl8 -171°", "relative_energy_kj_per_mol": 4.0}